Calculated electron affinities of radicals (isolated molecules, 298.15 K, machine-learned potential, ±1.8 kJ/mol)

radical	anion	electron affinity (kJ/mol)
N=C(CF)B([O])O	N=C(CF)B([O-])O	348
[NH]CC(=N)C1CCC1	N=C(C[NH-])C1CCC1	121
[NH]CC(=N)CO	N=C(C[NH-])CO	144
N=C(CN)C[O]	N=C(CN)C[O-]	243